Computed isomers (isolated molecules, 298.15 K)

C10H7F3N2O2 (±0.7 kcal/mol):

isomer                                ΔH relative to the lowest isomer listed (kcal/mol)
N#CN[C@@H](C(=O)O)c1ccc(C(F)(F)F)cc1  0.0
N#Cc1ccc(C[C@@H](N=O)OC(F)(F)F)cc1    57.4

C7H10FN (±0.19 kcal/mol):

isomer            ΔH relative to the lowest isomer listed (kcal/mol)
FC/C=C/C=N/C1CC1  0.0
FC/C=C\C=N\C1CC1  1.7
FC/C=C/C=N\C1CC1  3.2
FC/C=C\C=N/C1CC1  6.0

C9H11Br2N (±0.5 kcal/mol):

isomer                     ΔH relative to the lowest isomer listed (kcal/mol)
Nc1ccc([C@@H](Br)CCBr)cc1  0.0
Nc1ccc(CCC(Br)Br)cc1       3.9
CC(C)(C)c1cc(Br)nc(Br)c1   6.2
CN(C)[C@@H](Br)c1ccccc1Br  14.6

C9H9FO2 (±0.5 kcal/mol):

isomer                      ΔH relative to the lowest isomer listed (kcal/mol)
O=C(O)Cc1cccc(CF)c1         0.0
COC(=O)c1cccc(CF)c1         8.1
O=CC[C@@H](O)c1ccc(F)cc1    19.5
O=C(CF)c1cccc(CO)c1         22.5
CC(=O)COc1cccc(F)c1         23.3
O/C=C\[C@@H](O)c1ccc(F)cc1  27.5
O=C(CF)COc1ccccc1           31.4
O=C[C@@H](/C=C\c1ccco1)CF   48.0